Electron affinities of radicals (computed, gas phase, 298.15 K, machine-learned potential, ±1.9 kJ/mol)

radical: anion | electron affinity (kJ/mol)
N#C[CH]C(=O)C=CO: N#C[CH-]C(=O)C=CO | 307.8
N#CCC(=O)C=C[O]: N#CCC(=O)C=C[O-] | 329.4
[NH]C=CC(=O)CCO: [NH-]C=CC(=O)CCO | 270.3
NC=CC(=O)[CH]CO: NC=CC(=O)[CH-]CO | 196.4
NC=CC(=O)CC[O]: NC=CC(=O)CC[O-] | 203.7
[NH]CC(=O)C=CCF: [NH-]CC(=O)C=CCF | 160.1
N[CH]C(=O)C=CCF: N[CH-]C(=O)C=CCF | 143.1
[NH]CCC(=O)C=CF: [NH-]CCC(=O)C=CF | 122.7
NC[CH]C(=O)C=CF: NC[CH-]C(=O)C=CF | 221.1
O=C([CH]F)C=CC1CO1: O=C(C=CC1CO1)[CH-]F | 208.4
[O]CCC=CC(=O)CF: O=C(C=CCC[O-])CF | 226.5
O=C([CH]F)C=CCCO: O=C(C=CCCO)[CH-]F | 235.0
[O]CC=CC(=O)CCl: O=C(C=CC[O-])CCl | 244.3
O=C([CH]Cl)C=CCO: O=C(C=CCO)[CH-]Cl | 246.5
[O]CC=CC(=O)CS: O=C(C=CC[O-])CS | 251.2
O=C([CH]S)C=CCO: O=C(C=CCO)[CH-]S | 212.6
O=C(C=CCO)C[S]: O=C(C=CCO)C[S-] | 266.0